Calculated vibrations of COC(=O)CC(=O)CCF, C6H9FO3 (isolated molecules, harmonic):

Harmonic vibrations (cm^-1): 17, 65, 69, 109, 142, 158, 192, 230, 305, 344, 407, 466, 534, 556, 612, 733, 776, 855, 923, 942, 1004, 1034, 1063, 1108, 1174, 1186, 1211, 1228, 1233, 1272, 1293, 1368, 1376, 1421, 1445, 1462, 1481, 1498, 1508, 1534, 1773, 1785, 3057, 3063, 3069, 3081, 3124, 3140, 3150, 3154, 3186
Zero-point energy: 4.086 eV
Entropy at 298.15 K (vibrations below 60 cm^-1 counted as 60): 435.4 J/(mol K)
Rotational constants (GHz): 2.145, 0.759, 0.666